Reaction enthalpies from bond strengths, computed (isolated molecules, 298.15 K, bond dissociation enthalpies in kJ/mol, from a machine-learned potential, ±2 kJ/mol):

CCNC(=O)C(N)Br + chlorine (ClCl) → NCl + CCNC(=O)C(Cl)Br: ΔH 38.9 kJ/mol
  broken: N-C in CCNC(=O)C(N)Br 358.4, Cl-Cl in chlorine (ClCl) 242.0
  formed: N-Cl in NCl 256.4, C-Cl in CCNC(=O)C(Cl)Br 305.1